## Proton affinities (calculated, isolated molecules, 298.15 K, machine-learned potential, ±0.5 kcal/mol)

### CC(=O)Oc1cnc(C(C)=O)cn1

ion formed	atom	proton affinity (kcal/mol)
CC(=O)Oc1c[nH+]c(C(C)=O)cn1	N	213.4
CC(=O)Oc1cnc(C(C)=O)c[nH+]1	N	212.6
CC(=O)Oc1cnc(C(C)=[OH+])cn1	O	205.6

### COC(=O)NCC#N

ion formed	atom	proton affinity (kcal/mol)
COC(=[OH+])NCC#N	O	195.3
COC(=O)NCC#[NH+]	N	184.3
C[OH+]C(=O)NCC#N	O	169.2

### NC(C(=O)NCS)C1CC1

ion formed	atom	proton affinity (kcal/mol)
[NH3+]C(C(=O)NCS)C1CC1	N	220.7
NC(C(=[OH+])NCS)C1CC1	O	220.3

### O=C(O)C(Br)CS

ion formed	atom	proton affinity (kcal/mol)
O=C(O)C(Br)C[SH2+]	S	192.0
OC(=[OH+])C(Br)CS	O	186.9

### CCCC=Cc1cccc(OC)c1

ion formed	atom	proton affinity (kcal/mol)
CCCC=Cc1cccc([OH+]C)c1	O	190.3

### COC1CC([N+](=O)[O-])CO1

ion formed	atom	proton affinity (kcal/mol)
C[OH+]C1CC([N+](=O)[O-])CO1	O	201.9
COC1CC([N+](=O)[O-])C[OH+]1	O	194.1

### COC(=O)c1ccc2ccc(F)nc2c1

ion formed	atom	proton affinity (kcal/mol)
COC(=O)c1ccc2ccc(F)[nH+]c2c1	N	215.9
COC(=[OH+])c1ccc2ccc(F)nc2c1	O	201.5
C[OH+]C(=O)c1ccc2ccc(F)nc2c1	O	181.0

### CC(C)N1CCC(C(N)=O)C1

ion formed	atom	proton affinity (kcal/mol)
CC(C)[NH+]1CCC(C(N)=O)C1	N	240.5

### CC(=O)NCC(=O)N(C)CC(=O)O

ion formed	atom	proton affinity (kcal/mol)
CC(=O)NCC(=[OH+])N(C)CC(=O)O	O	223.7
CC(=[OH+])NCC(=O)N(C)CC(=O)O	O	219.4

### COc1cccc(Cl)c1

ion formed	atom	proton affinity (kcal/mol)
C[OH+]c1cccc(Cl)c1	O	183.0

### NC1CCCC(O)N1

ion formed	atom	proton affinity (kcal/mol)
NC1CCCC(O)[NH2+]1	N	227.9
[NH3+]C1CCCC(O)N1	N	226.7